Calculated positions (nm) and forces (kJ/mol/nm, ±9), a distorted molecule. Atoms in the order of the SMILES, hydrogens last

CS(=O)(=O)c1ccc(-c2ccncc2)[nH]1

Energy above the relaxed shape: 262.2 kJ/mol

25
positions, forces
C 0.0076 -0.3329 0.2474 4265 4136 1766
S 0.0062 -0.1501 0.2970 3213 -2468 -3575
O 0.1464 -0.1129 0.2952 -455 318 682
O -0.0814 -0.1392 0.4040 -1657 688 2399
C -0.0559 -0.0693 0.1589 -905 943 -1666
C -0.1870 -0.0463 0.1152 -573 -1447 1212
C -0.1760 0.0216 -0.0054 -3636 1192 -1916
C -0.0423 0.0418 -0.0339 -2569 2312 -2685
C 0.0195 0.1220 -0.1360 -4363 1355 -176
C 0.1470 0.1067 -0.1640 4889 -3394 742
C 0.2009 0.1704 -0.2687 3421 3533 -4508
N 0.1362 0.2628 -0.3504 -572 -1548 1376
C 0.0054 0.2774 -0.3204 -950 2028 -323
C -0.0574 0.2172 -0.2112 1633 -1300 -105
N 0.0253 -0.0121 0.0577 4797 -3322 6839
H 0.0719 -0.3364 0.1670 765 3 -2246
H 0.0637 -0.3813 0.3213 -78 -852 1587
H -0.0864 -0.3468 0.2326 -5445 -1854 -848
H -0.2789 -0.0901 0.1647 1247 901 -696
H -0.2694 0.0587 -0.0698 2393 -918 1425
H 0.2172 0.0243 -0.1161 -1667 1770 -666
H 0.3155 0.1706 -0.3084 -2679 -694 1571
H -0.0559 0.3579 -0.3799 1338 -1697 917
H -0.1603 0.2322 -0.1891 -531 181 92
H 0.1277 -0.0051 0.0885 -1880 132 -1201